Calculated reaction enthalpies from bond strengths (isolated molecules, 298.15 K, bond dissociation enthalpies in kJ/mol, from a machine-learned potential, ±2 kJ/mol)

O=Cc1cccc(S)n1 + O -> O=C(O)c1cccc(S)n1 + [H][H]
Broken: C-H in O=Cc1cccc(S)n1 391, O-H in O 496
Formed: C-O in O=C(O)c1cccc(S)n1 470, H-H in [H][H] 435
ΔH = 887 - 905 = -18 kJ/mol

CCc1ccnc(Br)c1 + ClCl -> CCl + ClCc1ccnc(Br)c1
Broken: C-C in CCc1ccnc(Br)c1 331, Cl-Cl in ClCl 242
Formed: C-Cl in CCl 350, C-Cl in ClCc1ccnc(Br)c1 298
ΔH = 573 - 648 = -75 kJ/mol

CC(=O)OC1CCC(C=O)CC1 + Cl -> CC(=O)Cl + O=CC1CCC(O)CC1
Broken: C-O in CC(=O)OC1CCC(C=O)CC1 422, Cl-H in Cl 431
Formed: C-Cl in CC(=O)Cl 352, O-H in O=CC1CCC(O)CC1 444
ΔH = 853 - 796 = 57 kJ/mol